Reaction enthalpies from bond strengths (calculated, gas phase, 298.15 K, bond dissociation enthalpies in kJ/mol, from a machine-learned potential, ±2 kJ/mol)

C=CCNC(=O)OCC(C)=O + CCl -> C=CCNC(=O)OCC + CC(=O)Cl; broken C-C in C=CCNC(=O)OCC(C)=O 345.2, C-Cl in CCl 349.7; formed C-C in C=CCNC(=O)OCC 376.6, C-Cl in CC(=O)Cl 352.4; ΔH 694.9 - 729.0 = -34.1 kJ/mol

CC(=O)OCC=[N+]=[N-] + OO -> [N-]=[N+]=CO + CC(=O)OCO; broken C-C in CC(=O)OCC=[N+]=[N-] 364.1, O-O in OO 209.5; formed C-O in [N-]=[N+]=CO 353.4, C-O in CC(=O)OCO 421.3; ΔH 573.6 - 774.7 = -201.1 kJ/mol

CC(C)(C)C1CC(C(=O)O)CO1 + OO -> CC(C)(C)C1CC(O)CO1 + O=C(O)O; broken C-C in CC(C)(C)C1CC(C(=O)O)CO1 379.1, O-O in OO 209.5; formed C-O in CC(C)(C)C1CC(O)CO1 396.9, C-O in O=C(O)O 465.2; ΔH 588.6 - 862.1 = -273.5 kJ/mol

COC(=O)C=CC(C=O)C=O + Cl -> O=CC(Cl)C=O + C=CC(=O)OC; broken C-C in COC(=O)C=CC(C=O)C=O 380.2, Cl-H in Cl 431.1; formed C-Cl in O=CC(Cl)C=O 288.0, C-H in C=CC(=O)OC 470.0; ΔH 811.3 - 758.0 = 53.3 kJ/mol

NCC1NC1Cl + OO -> NCO + OC1NC1Cl; broken C-C in NCC1NC1Cl 381.4, O-O in OO 209.5; formed C-O in NCO 386.6, C-O in OC1NC1Cl 438.2; ΔH 590.9 - 824.8 = -233.9 kJ/mol